Bonds broken and formed, computed (gas phase, 298.15 K, bond dissociation enthalpies in kJ/mol, ±2 kJ/mol)

C#CCS(=O)(=O)NCC1CC1 + CCl → C#CCS(=O)(=O)NC + ClCC1CC1: ΔH 3 kJ/mol
  broken: N-C in C#CCS(=O)(=O)NCC1CC1 371, C-Cl in CCl 350
  formed: N-C in C#CCS(=O)(=O)NC 374, C-Cl in ClCC1CC1 344

C#CCS(=O)(=O)NCCC + BrBr → Br + C#CCS(=O)(=O)NCC(C)Br: ΔH -59 kJ/mol
  broken: H-C in C#CCS(=O)(=O)NCCC 415, Br-Br in BrBr 192
  formed: H-Br in Br 365, C-Br in C#CCS(=O)(=O)NCC(C)Br 301